Reaction enthalpies from bond strengths, computed (gas phase, 298.15 K, bond dissociation enthalpies in kcal/mol, ±0.5 kcal/mol)

NCCCCCCS + OO (hydrogen peroxide) → OCS + NCCCCCO: ΔH -51.6 kcal/mol
  broken: C-C in NCCCCCCS 83.1, O-O in OO (hydrogen peroxide) 50.1
  formed: C-O in OCS 89.1, C-O in NCCCCCO 95.7

C#CCC=CC=CC#N + F (hydrogen fluoride) → C#CF (fluoroacetylene) + CC=CC=CC#N: ΔH 28.9 kcal/mol
  broken: C-C in C#CCC=CC=CC#N 103.4, F-H in F (hydrogen fluoride) 136.3
  formed: C-F in C#CF (fluoroacetylene) 129.6, C-H in CC=CC=CC#N 81.2

COCCO[N+](=O)[O-] + O (water) → COCO + CO[N+](=O)[O-] (methyl nitrate): ΔH 6.8 kcal/mol
  broken: C-C in COCCO[N+](=O)[O-] 86.1, O-H in O (water) 118.6
  formed: C-O in COCO 97.7, C-H in CO[N+](=O)[O-] (methyl nitrate) 100.2